Electron affinities of radicals, computed (gas phase, 298.15 K, ±2 kJ/mol)

| radical | anion | electron affinity (kJ/mol) |
| --- | --- | --- |
| [C]#CCC=Cc1cccc(OC)c1 | [C-]#CCC=Cc1cccc(OC)c1 | 314.0 |